Computed conformers (isolated molecules, atoms numbered as in the SMILES, hydrogens last, ±0.4 kJ/mol)

C#CC/C=N/CC(F)(F)F:

conformer,shape,energy above the lowest (kJ/mol)
1,C2-C3-C4-N5 -129°; C4-N5-C6-C7 122°; N5-C6-C7-F8 -60°,0.0
2,C2-C3-C4-N5 -132°; C4-N5-C6-C7 -124°; N5-C6-C7-F8 180°,0.8
3,C2-C3-C4-N5 1°; C4-N5-C6-C7 -122°; N5-C6-C7-F8 180°,6.6
4,C2-C3-C4-N5 0°; C4-N5-C6-C7 180°; N5-C6-C7-F8 -61°,12.9

16
C#CC/C=N/CC(F)(F)F conformer 1, 0.0 kJ/mol
C 2.137 3.124 -1.239
C 1.348 2.229 -1.403
C 0.388 1.137 -1.558
C 0.051 0.515 -0.234
N 0.116 -0.738 -0.069
C -0.245 -1.236 1.238
C -1.388 -2.216 1.123
F -2.471 -1.646 0.587
F -1.731 -2.661 2.339
F -1.080 -3.275 0.379
H 2.836 3.912 -1.109
H 0.779 0.364 -2.217
H -0.529 1.529 -2.005
H -0.251 1.198 0.568
H -0.557 -0.454 1.938
H 0.597 -1.781 1.662

16
C#CC/C=N/CC(F)(F)F conformer 2, 0.8 kJ/mol
C -3.000 1.341 1.780
C -1.960 1.597 1.230
C -0.701 1.864 0.537
C -0.295 0.702 -0.324
N 0.883 0.242 -0.278
C 1.178 -0.868 -1.154
C 1.705 -2.035 -0.350
F 1.969 -3.065 -1.164
F 0.812 -2.453 0.550
F 2.828 -1.738 0.300
H -3.913 1.123 2.275
H 0.100 2.069 1.245
H -0.823 2.746 -0.096
H -1.064 0.285 -0.983
H 1.968 -0.582 -1.847
H 0.313 -1.227 -1.720

16
C#CC/C=N/CC(F)(F)F conformer 3, 6.6 kJ/mol
C -2.563 -1.726 1.441
C -2.261 -0.617 1.086
C -1.926 0.735 0.659
C -0.494 0.931 0.251
N 0.354 -0.008 0.249
C 1.691 0.332 -0.178
C 2.085 -0.516 -1.365
F 3.324 -0.196 -1.762
F 2.074 -1.816 -1.090
F 1.268 -0.313 -2.403
H -2.815 -2.711 1.746
H -2.154 1.447 1.456
H -2.556 1.025 -0.186
H -0.232 1.951 -0.051
H 1.811 1.380 -0.473
H 2.395 0.102 0.621

16
C#CC/C=N/CC(F)(F)F conformer 4, 12.9 kJ/mol
C -1.996 2.616 0.563
C -1.655 1.925 -0.361
C -1.259 1.102 -1.497
C -0.286 0.005 -1.170
N 0.155 -0.194 -0.002
C 1.088 -1.293 0.152
C 1.526 -1.399 1.592
F 2.144 -0.295 2.010
F 2.387 -2.419 1.728
F 0.501 -1.628 2.412
H -2.286 3.217 1.388
H -0.814 1.729 -2.274
H -2.141 0.647 -1.954
H 0.014 -0.613 -2.024
H 1.988 -1.150 -0.447
H 0.635 -2.249 -0.115

CC(=O)N[C@H](Nc1cncc(Cl)c1)c1c(Cl)cccc1C(=O)O:

conformer,shape,energy above the lowest (kJ/mol)
1,C1-C2-N4-C5 169°; C2-N4-C5-N6 -120°; N4-C5-N6-C7 64°; C5-N6-C7-C8 -162°; N4-C5-C14-C15 -133°; hydrogen bond N4-H···O22 2.16 Å; hydrogen bond N6-H···O22 2.23 Å,0.0
2,C1-C2-N4-C5 -172°; C2-N4-C5-N6 -172°; N4-C5-N6-C7 88°; C5-N6-C7-C8 161°; N4-C5-C14-C15 60°; hydrogen bond O23-H···O3 1.69 Å,4.5
3,C1-C2-N4-C5 176°; C2-N4-C5-N6 -100°; N4-C5-N6-C7 177°; C5-N6-C7-C8 157°; N4-C5-C14-C15 -104°; hydrogen bond N4-H···O22 2.13 Å; hydrogen bond N6-H···O22 2.21 Å,5.0
4,C1-C2-N4-C5 171°; C2-N4-C5-N6 -95°; N4-C5-N6-C7 50°; C5-N6-C7-C8 -82°; N4-C5-C14-C15 -106°; hydrogen bond N4-H···O22 2.05 Å,15.2
5,C1-C2-N4-C5 -179°; C2-N4-C5-N6 -122°; N4-C5-N6-C7 72°; C5-N6-C7-C8 177°; N4-C5-C14-C15 -102°,15.9

N#C[C@H](C=O)CO:

conformer,shape,energy above the lowest (kJ/mol)
1,C2-C3-C4-O5 -135°; C2-C3-C6-O7 -171°; C3-C6-O7-H12 -70°; hydrogen bond O7-H···O5 2.19 Å,0.0
2,C2-C3-C4-O5 -134°; C2-C3-C6-O7 62°; C3-C6-O7-H12 73°; hydrogen bond O7-H···O5 2.29 Å,4.0
3,C2-C3-C4-O5 9°; C2-C3-C6-O7 64°; C3-C6-O7-H12 -68°,8.8
4,C2-C3-C4-O5 -136°; C2-C3-C6-O7 -65°; C3-C6-O7-H12 173°,10.8

12
N#C[C@H](C=O)CO conformer 1, 0.0 kJ/mol
N 0.267 2.413 1.664
C 0.087 1.601 0.861
C -0.142 0.539 -0.119
C -1.422 -0.206 0.240
O -1.493 -1.409 0.231
C 1.059 -0.408 -0.226
O 0.905 -1.293 -1.305
H -0.310 1.008 -1.094
H -2.290 0.418 0.500
H 1.957 0.176 -0.411
H 1.181 -0.936 0.722
H 0.202 -1.903 -1.064

12
N#C[C@H](C=O)CO conformer 2, 4.0 kJ/mol
N 1.011 -1.375 -2.252
C 0.702 -0.611 -1.441
C 0.350 0.356 -0.399
C 1.213 0.099 0.831
O 0.754 0.059 1.944
C -1.141 0.345 -0.055
O -1.556 -0.895 0.458
H 0.630 1.348 -0.772
H 2.289 -0.042 0.646
H -1.719 0.526 -0.958
H -1.330 1.157 0.649
H -1.203 -0.966 1.349

12
N#C[C@H](C=O)CO conformer 3, 8.8 kJ/mol
N -2.392 -0.903 -0.821
C -1.450 -0.257 -0.644
C -0.252 0.509 -0.310
C 0.885 0.231 -1.284
O 0.777 -0.406 -2.294
C 0.199 0.189 1.122
O 0.578 -1.158 1.255
H -0.482 1.577 -0.372
H 1.844 0.683 -0.978
H -0.589 0.467 1.824
H 1.084 0.781 1.348
H -0.200 -1.713 1.153

12
N#C[C@H](C=O)CO conformer 4, 10.8 kJ/mol
N 1.778 0.843 -1.953
C 1.201 0.365 -1.073
C 0.446 -0.295 -0.006
C -0.080 -1.630 -0.521
O -1.201 -2.011 -0.313
C -0.661 0.585 0.550
O -0.024 1.688 1.163
H 1.152 -0.518 0.801
H 0.644 -2.235 -1.089
H -1.238 -0.002 1.265
H -1.325 0.895 -0.259
H -0.692 2.318 1.435

CS[C@H](N)C(=O)OCF:

conformer,shape,energy above the lowest (kJ/mol)
1,C1-S2-C3-N4 61°; S2-C3-N4-H14 42°; S2-C3-C5-O6 94°; C3-C5-O7-C8 173°; C5-O7-C8-F9 -80°,0.0
2,C1-S2-C3-N4 -169°; S2-C3-N4-H14 57°; S2-C3-C5-O6 -90°; C3-C5-O7-C8 -174°; C5-O7-C8-F9 82°,6.0
3,C1-S2-C3-N4 -165°; S2-C3-N4-H14 54°; S2-C3-C5-O6 -88°; C3-C5-O7-C8 -177°; C5-O7-C8-F9 -85°,6.8
4,C1-S2-C3-N4 56°; S2-C3-N4-H14 -75°; S2-C3-C5-O6 90°; C3-C5-O7-C8 176°; C5-O7-C8-F9 -178°,7.2

17
CS[C@H](N)C(=O)OCF conformer 1, 0.0 kJ/mol
C -0.512 -1.377 1.781
S 0.057 -2.004 0.191
C 1.094 -0.596 -0.376
N 2.225 -0.245 0.434
C 0.188 0.601 -0.491
O 0.034 1.414 0.380
O -0.463 0.625 -1.678
C -1.439 1.623 -1.802
F -2.582 1.215 -1.181
H 0.328 -1.095 2.412
H -1.042 -2.201 2.254
H -1.187 -0.535 1.659
H 1.407 -0.908 -1.370
H 2.711 -1.073 0.747
H 1.924 0.289 1.239
H -1.635 1.722 -2.864
H -1.108 2.546 -1.335

17
CS[C@H](N)C(=O)OCF conformer 2, 6.0 kJ/mol
C -1.190 1.446 -1.819
S -0.502 1.873 -0.208
C -0.884 0.340 0.733
N -0.670 0.498 2.145
C -0.028 -0.755 0.152
O -0.357 -1.461 -0.761
O 1.189 -0.808 0.753
C 2.102 -1.705 0.185
F 2.695 -1.120 -0.895
H -0.662 0.605 -2.260
H -1.064 2.324 -2.448
H -2.250 1.217 -1.734
H -1.922 0.080 0.533
H -1.219 1.272 2.494
H 0.304 0.687 2.338
H 1.599 -2.607 -0.148
H 2.859 -1.886 0.940

17
CS[C@H](N)C(=O)OCF conformer 3, 6.8 kJ/mol
C 1.809 0.624 1.880
S 1.638 1.095 0.147
C 0.910 -0.451 -0.539
N 0.971 -0.506 -1.971
C -0.507 -0.521 -0.029
O -0.828 -1.023 1.012
O -1.366 0.125 -0.860
C -2.700 0.172 -0.434
F -3.337 -0.970 -0.818
H 0.839 0.414 2.324
H 2.267 1.469 2.386
H 2.456 -0.245 1.976
H 1.454 -1.285 -0.101
H 1.920 -0.360 -2.288
H 0.380 0.202 -2.385
H -3.153 1.013 -0.949
H -2.754 0.247 0.648

17
CS[C@H](N)C(=O)OCF conformer 4, 7.2 kJ/mol
C -1.059 -1.735 -1.299
S -1.498 -1.314 0.396
C -1.064 0.475 0.425
N -1.681 1.318 -0.558
C 0.432 0.569 0.275
O 1.002 0.644 -0.786
O 1.062 0.518 1.455
C 2.475 0.502 1.351
F 2.928 0.414 2.622
H 0.005 -1.608 -1.480
H -1.631 -1.141 -2.009
H -1.327 -2.781 -1.424
H -1.345 0.781 1.430
H -1.254 1.170 -1.463
H -2.671 1.128 -0.623
H 2.827 1.427 0.902
H 2.798 -0.369 0.787

CS[C@H]1C(=O)NC(=O)[C@@H]1S(C)(=O)=O:

conformer,shape,energy above the lowest (kJ/mol)
1,C1-S2-C3-C4 70°; C7-C9-S10-C11 67°,0.0
2,C1-S2-C3-C4 171°; C7-C9-S10-C11 65°,4.4
3,C1-S2-C3-C4 -52°; C7-C9-S10-C11 66°,5.7
4,C1-S2-C3-C4 68°; C7-C9-S10-C11 175°,17.6
5,C1-S2-C3-C4 71°; C7-C9-S10-C11 -42°,17.7

C1CC[C@H]2OCC[C@H]3OCCC[C@]23OC1:

conformer,shape,energy above the lowest (kJ/mol)
1,C3 on C4 equatorial; O9 on C8 equatorial; C12 on C13 equatorial; O14 on C13 axial; C7 on C8 equatorial; O14 on C13 axial; C4 on C13 equatorial,0.0
2,differs in other angles,20.6
3,differs in other angles,30.5